**Conformers, computed (gas phase, atoms numbered as in the SMILES, hydrogens last, from a machine-learned potential, ±0.4 kJ/mol)**

C1C[C@@H]2[C@H]3CCSC[C@@H]3O[C@@H]2C1:

conformer: shape, energy above the lowest (kJ/mol)
1: C3 on C4 equatorial; O10 on C9 equatorial, 0.0
2: C3 on C4 equatorial; O10 on C9 equatorial, 8.9

C1C[C@@H]2[C@@H](O[C@@H]3CC[C@H]4CC[C@]45CNC[C@H]5C3)CO[C@@H]2C1:

1: C3-C4-O5-C6 -70°; C4-O5-C6-C7 -67°, 0.0
2: C3-C4-O5-C6 -90°; C4-O5-C6-C7 -158°, 1.8
3: C3-C4-O5-C6 -168°; C4-O5-C6-C7 -90°, 3.5
4: C3-C4-O5-C6 -94°; C4-O5-C6-C7 -161°, 6.2
5: C3-C4-O5-C6 -71°; C4-O5-C6-C7 -64°, 6.7

C1C[C@@H]2[C@H](C1)OC[C@@H]2O[C@@H]1CC[C@H]2CC[C@@]23CNC[C@@H]3C1:

1: C7-C8-O9-C10 -177°; C8-O9-C10-C11 -63°, 0.0
2: C7-C8-O9-C10 70°; C8-O9-C10-C11 -161°, 2.9
3: C7-C8-O9-C10 101°; C8-O9-C10-C11 -68°, 4.3
4: C7-C8-O9-C10 72°; C8-O9-C10-C11 -92°, 5.5
5: C7-C8-O9-C10 144°; C8-O9-C10-C11 -162°, 8.3

C1C[C@@H]2OC[C@@H]2S1:

1: differs in other angles, 0.0
2: differs in other angles, 18.8

C1C[C@@H]2[C@@H]3NCC[C@@H]3CO[C@@H]2C1:

1: differs in other angles, 0.0
2: differs in other angles, 3.0
3: differs in other angles, 10.8
4: differs in other angles, 11.0

C1C[C@@H]2[C@H]3NCC[C@@H]3CO[C@@H]2C1:

1: C2 on C3 equatorial; N5 on C4 equatorial; C7 on C8 equatorial; C12 on C11 axial, 0.0
2: differs in other angles, 2.2